Bond strengths (computed, isolated molecules, 298.15 K, machine-learned potential, ±0.5 kcal/mol)

C=CCCOC=Cc1ccc(C)cc1

bond: radicals formed, bond dissociation enthalpy (kcal/mol)
C-C: [CH]=C (vinyl radical) + [CH2]COC=Cc1ccc(C)cc1, 101.1
C-C: [CH2]C=C (allyl radical) + [CH2]OC=Cc1ccc(C)cc1, 73.5
C-O: [CH2]CC=C + Cc1ccc(C=C[O])cc1, 56.8
C-O: C=CCC[O] + [CH]=Cc1ccc(C)cc1, 100.1
C-C: [CH]=COCCC=C + Cc1cc[c]cc1, 117.1
C-C: C=CCCOC=Cc1cc[c]cc1 + [CH3] (methyl radical), 103.4
C-H: [CH]=CCCOC=Cc1ccc(C)cc1 + [H] (hydrogen atom), 111.0
C-H: C=[C]CCOC=Cc1ccc(C)cc1 + [H] (hydrogen atom), 108.0
C-H: C=C[CH]COC=Cc1ccc(C)cc1 + [H] (hydrogen atom), 87.6
C-H: C=CC[CH]OC=Cc1ccc(C)cc1 + [H] (hydrogen atom), 96.8
C-H: C=CCCO[C]=Cc1ccc(C)cc1 + [H] (hydrogen atom), 107.9
C-H: C=CCCOC=[C]c1ccc(C)cc1 + [H] (hydrogen atom), 104.3
C-H: C=CCCOC=Cc1[c]cc(C)cc1 + [H] (hydrogen atom), 111.5
C-H: C=CCCOC=Cc1c[c]c(C)cc1 + [H] (hydrogen atom), 112.4
C-H: [CH2]c1ccc(C=COCCC=C)cc1 + [H] (hydrogen atom), 87.9

C=CCOC=C

C-C: [CH]=C (vinyl radical) + [CH2]OC=C, 98.6
C-O: [CH2]C=C (allyl radical) + C=C[O], 50.5
C-O: C=CC[O] + [CH]=C (vinyl radical), 101.1
C-H: [CH]=CCOC=C + [H] (hydrogen atom), 111.5
C-H: C=[C]COC=C + [H] (hydrogen atom), 109.4
C-H: C=C[CH]OC=C + [H] (hydrogen atom), 82.9
C-H: C=[C]OCC=C + [H] (hydrogen atom), 110.0
C-H: [CH]=COCC=C + [H] (hydrogen atom), 112.9